Computed electron affinities of radicals (isolated molecules, 298.15 K, from a machine-learned potential, ±0.5 kcal/mol)

radical	anion	electron affinity (kcal/mol)
[CH2]C(=O)NC(N)(C#N)CCCO	[CH2-]C(=O)NC(N)(C#N)CCCO	53.3
CC(=O)[N]C(N)(C#N)CCCO	CC(=O)[N-]C(N)(C#N)CCCO	82.1
CC(=O)NC([NH])(C#N)CCCO	CC(=O)NC([NH-])(C#N)CCCO	59.7